# Snowman cut from magnesium oxide, Mg13O13, heated, 1.5 ps at each temperature, computed

temperature (K)	bonds left from before heating	pieces	outcome
300	100%	1	holds its shape
700	97%	1	bends but holds
1100	97%	1	holds its shape
1600	92%	1	bends but holds
2200	76%	1	rearranges

Relaxed (Å):
O (-1.36, -1.89, -2.09); Mg (-1.46, -1.76, -0.20); Mg (-1.52, -0.17, -2.88); O (-1.98, -0.37, 0.95); Mg (-0.90, -0.28, 2.55); O (-1.26, 0.44, 4.27); Mg (-1.53, 0.93, 6.02); O (-1.73, 1.32, 7.87); O (-2.34, 1.23, -1.90); Mg (-2.10, 1.22, -0.03); Mg (0.35, -2.76, -1.99); O (0.34, -2.68, 0.05); Mg (0.50, -2.38, 1.95); O (-0.67, -2.18, 3.33); O (-1.61, -1.29, 10.29); O (0.09, 0.88, -3.26); Mg (1.05, 1.18, 0.50); O (0.97, -0.48, 1.58); Mg (-1.09, -1.41, 4.97); O (-1.38, -0.88, 6.76); Mg (-1.58, -0.50, 8.59); Mg (-0.62, 2.12, -1.99); O (-0.42, 2.21, -0.08); Mg (1.76, -1.25, -0.10); Mg (1.62, -0.00, -2.65); O (2.12, 0.43, -0.88)